One bond to hydrogen stretched or pressed: computed positions (Å) and forces (eV/Å, ±0.009); atoms in the order of the SMILES, hydrogens last

molecule                      bond    relaxed length (Å)  length (Å)  force on H, away from its neighbour (eV/Å)  energy above the relaxed shape (eV)
CC(=O)NC[C@H](CN)c1ccc(F)cc1  C5–H21  1.087               1.306       -4.042                                      0.539

CC(=O)NC[C@H](CN)c1ccc(F)cc1

30
positions, forces
C -2.991 -0.895 1.855 -0.007 -0.008 -0.010
C -2.554 0.101 0.809 -0.071 -0.025 -0.009
O -3.276 0.400 -0.131 -0.043 -0.040 0.009
N -1.317 0.626 0.980 -0.077 0.175 -0.253
C -0.718 1.542 0.030 -2.534 1.598 -1.603
C 0.197 0.859 -0.996 -0.168 0.119 -0.079
C -0.585 -0.069 -1.925 -0.028 -0.002 -0.041
N -1.598 0.685 -2.657 0.032 -0.019 -0.014
C 1.363 0.183 -0.317 -0.018 0.009 0.024
C 2.575 0.863 -0.186 0.004 -0.002 0.015
C 3.664 0.297 0.468 -0.019 -0.021 -0.006
C 3.525 -0.974 0.994 -0.016 0.015 0.006
F 4.568 -1.534 1.629 0.009 -0.004 -0.003
C 2.347 -1.688 0.885 0.030 -0.012 0.004
C 1.270 -1.101 0.227 -0.037 -0.018 -0.002
H -4.013 -0.666 2.146 0.012 0.004 -0.001
H -2.352 -0.899 2.734 0.011 0.003 0.012
H -2.986 -1.888 1.409 -0.005 0.004 0.000
H -0.756 0.286 1.739 0.034 0.017 0.048
H -0.147 2.285 0.586 -0.113 0.076 -0.059
H -1.691 2.153 -0.590 2.998 -1.876 1.958
H 0.590 1.663 -1.623 -0.004 0.000 0.007
H -1.012 -0.899 -1.351 -0.001 -0.005 0.016
H 0.118 -0.504 -2.637 -0.004 0.007 -0.001
H -2.431 0.762 -2.084 -0.007 -0.014 0.003
H -1.864 0.183 -3.493 0.000 -0.017 -0.016
H 2.672 1.855 -0.607 0.001 0.013 -0.006
H 4.603 0.819 0.566 0.011 0.010 0.001
H 2.282 -2.682 1.302 0.000 0.001 0.000
H 0.351 -1.663 0.135 0.007 0.011 0.000